A distorted molecule: computed positions (Å) and forces (eV/Å, ±0.009); atoms in the order of the SMILES, hydrogens last

# C#CCCOCC(=O)O

Energy above the relaxed shape: 0.386 eV

| atom | x (Å) | y (Å) | z (Å) | Fx (eV/Å) | Fy (eV/Å) | Fz (eV/Å) |
| --- | --- | --- | --- | --- | --- | --- |
| C1 | 2.263 | -0.286 | -3.212 | -0.087 | -0.048 | -0.224 |
| C2 | 1.872 | -0.655 | -2.141 | 0.514 | 0.254 | 0.101 |
| C3 | 1.468 | -0.993 | -0.804 | -0.053 | -1.051 | 1.150 |
| C4 | 0.144 | -0.335 | -0.475 | 1.842 | 1.129 | 2.971 |
| O5 | -0.224 | -0.816 | 0.874 | 0.651 | 0.208 | -1.811 |
| C6 | -1.416 | -0.289 | 1.310 | 0.195 | 1.951 | -0.166 |
| C7 | -1.268 | 1.190 | 1.801 | 2.349 | -2.478 | -1.504 |
| O8 | -0.224 | 1.785 | 1.769 | -0.226 | 0.469 | 0.251 |
| O9 | -2.409 | 1.629 | 2.197 | -1.788 | 2.737 | 1.327 |
| H10 | 2.571 | -0.010 | -4.178 | 0.149 | 0.140 | -0.416 |
| H11 | 2.230 | -0.763 | -0.024 | -0.485 | 0.211 | -0.720 |
| H12 | 1.338 | -2.084 | -0.724 | -0.050 | 0.240 | -0.101 |
| H13 | -0.583 | -0.602 | -1.163 | -1.556 | -0.456 | -1.264 |
| H14 | 0.318 | 0.775 | -0.444 | -0.493 | -0.932 | -0.027 |
| H15 | -2.198 | -0.250 | 0.542 | -0.035 | -0.360 | 0.090 |
| H16 | -1.715 | -0.843 | 2.161 | -0.598 | -0.695 | 0.680 |
| H17 | -2.266 | 2.578 | 2.480 | -0.328 | -1.317 | -0.335 |

Bond to hydrogen, length, relaxed length, force on H away from its neighbour:
C1–H10 1.051 1.061 0.463
C3–H11 1.114 1.091 -0.792
C3–H12 1.102 1.091 -0.239
C4–H13 1.036 1.095 2.049
C4–H14 1.124 1.091 -0.997
C6–H15 1.097 1.096 -0.051
C6–H16 1.059 1.089 1.079
O9–H17 1.001 0.966 -1.391